Calculated positions (Å), relaxed molecules. Atoms in the order of the SMILES, hydrogens last

atom  x (Å)   y (Å)   z (Å)
C1    -1.113  0.710   -0.768
N2    -0.287  0.677   0.191
C3    0.399   -0.580  0.422
O4    1.784   -0.369  0.481
H5    -1.653  1.629   -0.967
H6    -1.312  -0.149  -1.413
H7    0.017   -0.988  1.361
H8    0.233   -1.304  -0.380
H9    1.930   0.373   1.074

Bonds of each atom but hydrogen, with their lengths:
C1: N2 1.266, H5 1.084, H6 1.092
N2: C1 1.266, C3 1.451
C3: N2 1.451, O4 1.402, H7 1.093, H8 1.093
O4: C3 1.402, H9 0.961

Double bond: C1=N2

SMILES: C=NCO

---

atom  x (Å)   y (Å)   z (Å)
O1    -2.941  0.725   -1.482
N2    -2.580  0.359   -0.176
C3    -1.367  0.679   0.099
C4    -0.443  1.367   -0.869
C5    0.463   0.407   -1.608
C6    1.803   0.730   -1.820
C7    2.650   -0.128  -2.515
C8    2.131   -1.315  -2.994
F9    2.940   -2.155  -3.663
C10   0.808   -1.671  -2.803
C11   -0.022  -0.801  -2.107
C12   -0.894  0.328   1.454
C13   0.472   0.251   1.727
C14   0.930   -0.087  2.996
C15   0.002   -0.340  3.986
F16   0.433   -0.661  5.216
C17   -1.362  -0.268  3.755
C18   -1.805  0.066   2.485
H19   -3.862  0.458   -1.514
H20   -1.049  1.920   -1.585
H21   0.164   2.086   -0.320
H22   2.194   1.664   -1.438
H23   3.689   0.111   -2.682
H24   0.445   -2.610  -3.194
H25   -1.060  -1.064  -1.953
H26   1.194   0.431   0.944
H27   1.985   -0.158  3.217
H28   -2.053  -0.465  4.561
H29   -2.862  0.134   2.280

Bonds of each atom but hydrogen, with their lengths:
O1: N2 1.404, H19 0.959
N2: O1 1.404, C3 1.284
C3: N2 1.284, C4 1.505, C12 1.477
C4: C3 1.505, C5 1.513, H20 1.089, H21 1.089
C5: C4 1.513, C6 1.395, C11 1.394
C6: C5 1.395, C7 1.392, H22 1.082
C7: C6 1.392, C8 1.381, H23 1.079
C8: C7 1.381, F9 1.344, C10 1.383
F9: C8 1.344
C10: C8 1.383, C11 1.389, H24 1.080
C11: C5 1.394, C10 1.389, H25 1.082
C12: C3 1.477, C13 1.395, C18 1.401
C13: C12 1.395, C14 1.391, H26 1.080
C14: C13 1.391, C15 1.380, H27 1.080
C15: C14 1.380, F16 1.342, C17 1.385
F16: C15 1.342
C17: C15 1.385, C18 1.386, H28 1.080
C18: C12 1.401, C17 1.386, H29 1.079

Double bond: N2=C3
Aromatic bonds: C5:C6, C5:C11, C6:C7, C7:C8, C8:C10, C10:C11, C12:C13, C12:C18, C13:C14, C14:C15, C15:C17, C17:C18

N2=C3 E: O1 and C12 on opposite sides

SMILES: O/N=C(\Cc1ccc(F)cc1)c1ccc(F)cc1

---

atom  x (Å)   y (Å)   z (Å)
C1    1.383   -2.355  -1.508
Si2   1.642   -0.785  -0.542
C3    2.000   -1.132  1.252
C4    2.967   0.266   -1.320
C5    0.026   0.204   -0.643
O6    -0.345  0.502   -1.891
C7    -0.716  0.596   0.437
C8    -1.935  1.348   0.277
O9    -2.379  1.666   -0.835
C10   -2.727  1.734   1.506
C11   -4.058  1.015   1.502
O12   -4.501  0.434   2.461
H13   1.103   -2.125  -2.536
H14   0.593   -2.965  -1.071
H15   2.297   -2.951  -1.530
H16   2.138   -0.211  1.820
H17   2.915   -1.718  1.345
H18   1.195   -1.703  1.716
H19   3.106   1.197   -0.769
H20   3.923   -0.259  -1.341
H21   2.696   0.519   -2.345
H22   -1.194  1.007   -1.824
H23   -0.382  0.336   1.429
H24   -2.938  2.803   1.429
H25   -2.205  1.524   2.435
H26   -4.607  1.055   0.548

Bonds of each atom but hydrogen, with their lengths:
C1: Si2 1.861, H13 1.090, H14 1.090, H15 1.091
Si2: C1 1.861, C3 1.862, C4 1.862, C5 1.897
C3: Si2 1.862, H16 1.091, H17 1.091, H18 1.091
C4: Si2 1.862, H19 1.091, H20 1.091, H21 1.090
C5: Si2 1.897, O6 1.336, C7 1.368
O6: C5 1.336, H22 0.990
C7: C5 1.368, C8 1.441, H23 1.079
C8: C7 1.441, O9 1.239, C10 1.512
O9: C8 1.239
C10: C8 1.512, C11 1.513, H24 1.092, H25 1.086
C11: C10 1.513, O12 1.206, H26 1.101
O12: C11 1.206

Double bonds: C5=C7, C8=O9, C11=O12

C5=C7 E: Si2 and C8 on opposite sides

SMILES: C[Si](C)(C)/C(O)=C/C(=O)CC=O

---

atom  x (Å)   y (Å)   z (Å)
C1    -2.487  -1.864  -0.498
C2    -1.441  -1.191  -0.018
C3    -0.812  -0.018  -0.693
S4    -0.862  1.477   0.383
C5    0.228   1.011   1.681
C6    1.482   1.477   1.811
S7    2.359   2.533   0.746
B8    0.685   -0.225  -1.177
O9    1.165   0.617   -2.129
O10   1.509   -1.197  -0.693
H11   -2.963  -1.574  -1.425
H12   -2.894  -2.717  0.026
H13   -1.001  -1.506  0.924
H14   -1.417  0.287   -1.550
H15   -0.163  0.369   2.460
H16   2.060   1.185   2.678
H17   1.372   2.654   -0.158
H18   2.088   0.442   -2.323
H19   1.090   -1.763  -0.045

Bonds of each atom but hydrogen, with their lengths:
C1: C2 1.333, H11 1.082, H12 1.081
C2: C1 1.333, C3 1.492, H13 1.086
C3: C2 1.492, S4 1.843, B8 1.587, H14 1.092
S4: C3 1.843, C5 1.758
C5: S4 1.758, C6 1.344, H15 1.083
C6: C5 1.344, S7 1.737, H16 1.082
S7: C6 1.737, H17 1.344
B8: C3 1.587, O9 1.359, O10 1.363
O9: B8 1.359, H18 0.959
O10: B8 1.363, H19 0.957

Double bonds: C1=C2, C5=C6

C3 [C@@H]: H14, S4, B8 clockwise seen from C2
C5=C6 Z: S4 and S7 on the same side

SMILES: C=C[C@@H](S/C=C\S)B(O)O

---

atom  x (Å)   y (Å)   z (Å)
C1    4.252   -1.521  1.504
C2    4.151   -0.402  2.276
S3    2.673   0.421   1.999
C4    2.162   -0.739  0.829
C5    0.844   -0.621  0.126
C6    -0.341  -0.693  1.093
C7    -1.668  -0.619  0.349
C8    -1.758  0.639   -0.511
C9    -3.056  0.687   -1.261
C10   -3.747  1.948   -1.516
O11   -4.216  1.049   -0.506
C12   -0.575  0.718   -1.472
C13   0.752   0.649   -0.725
C14   3.111   -1.712  0.676
H15   5.104   -2.185  1.526
H16   4.860   -0.016  2.989
H17   0.781   -1.482  -0.549
H18   -0.278  -1.610  1.680
H19   -0.271  0.141   1.800
H20   -2.503  -0.644  1.050
H21   -1.769  -1.497  -0.300
H22   -1.733  1.513   0.151
H23   -3.229  -0.133  -1.953
H24   -3.311  2.867   -1.140
H25   -4.397  2.049   -2.376
H26   -0.631  1.638   -2.058
H27   -0.634  -0.115  -2.181
H28   0.846   1.520   -0.069
H29   1.590   0.686   -1.422
H30   2.991   -2.536  -0.011

Bonds of each atom but hydrogen, with their lengths:
C1: C2 1.363, C14 1.423, H15 1.080
C2: C1 1.363, S3 1.714, H16 1.077
S3: C2 1.714, C4 1.725
C4: S3 1.725, C5 1.498, C14 1.368
C5: C4 1.498, C6 1.531, C13 1.532, H17 1.096
C6: C5 1.531, C7 1.523, H18 1.091, H19 1.096
C7: C6 1.523, C8 1.527, H20 1.091, H21 1.096
C8: C7 1.527, C9 1.500, C12 1.526, H22 1.097
C9: C8 1.500, C10 1.460, O11 1.431, H23 1.087
C10: C9 1.460, O11 1.431, H24 1.084, H25 1.083
O11: C9 1.431, C10 1.431
C12: C8 1.526, C13 1.524, H26 1.092, H27 1.095
C13: C5 1.532, C12 1.524, H28 1.094, H29 1.091
C14: C1 1.423, C4 1.368, H30 1.080

Aromatic bonds: C1:C2, C1:C14, C2:S3, S3:C4, C4:C14

C8 [C@H]: H22, C9, C12 anticlockwise seen from C7

SMILES: c1csc([C@H]2CC[C@H]([C@@H]3CO3)CC2)c1

---

atom  x (Å)   y (Å)   z (Å)
C1    -2.990  -0.630  -1.584
C2    -1.989  -1.120  -0.837
C3    -0.858  -0.322  -0.422
C4    0.160   -0.810  0.318
O5    0.186   -2.098  0.717
C6    1.334   -0.034  0.778
O7    2.165   -0.630  1.452
C8    1.483   1.398   0.437
C9    2.517   2.095   0.911
H10   -3.824  -1.249  -1.877
H11   -2.990  0.400   -1.913
H12   -2.004  -2.153  -0.518
H13   -0.834  0.716   -0.717
H14   1.009   -2.183  1.226
H15   0.744   1.864   -0.195
H16   2.641   3.140   0.675
H17   3.249   1.615   1.545

Bonds of each atom but hydrogen, with their lengths:
C1: C2 1.342, H10 1.079, H11 1.081
C2: C1 1.342, C3 1.445, H12 1.081
C3: C2 1.445, C4 1.350, H13 1.079
C4: C3 1.350, O5 1.349, C6 1.481
O5: C4 1.349, H14 0.971
C6: C4 1.481, O7 1.225, C8 1.480
O7: C6 1.225
C8: C6 1.480, C9 1.334, H15 1.078
C9: C8 1.334, H16 1.078, H17 1.081

Double bonds: C1=C2, C3=C4, C6=O7, C8=C9

C3=C4 Z: C2 and O5 on the same side

SMILES: C=C/C=C(\O)C(=O)C=C